# Calculated deprotonation enthalpies (isolated molecules, 298.15 K, ±0.02 eV)

## O=CCCc1cccc(F)c1

ion formed: atom; deprotonation enthalpy (eV)
O=C[CH-]Cc1cccc(F)c1: C; 15.414

## O=CCCc1cccc(O)c1

O=CCCc1cccc([O-])c1: O; 14.954
O=C[CH-]Cc1cccc(O)c1: C; 15.413

## O=CCCc1cccc(S)c1

O=CCCc1cccc([S-])c1: S; 14.587
O=C[CH-]Cc1cccc(S)c1: C; 15.387